**Conformers of CCOCCC#N (calculated, isolated molecules, atoms numbered as in the SMILES, hydrogens last, machine-learned potential, ±0.4 kJ/mol)**

conformer,shape,relative energy (kJ/mol)
1,C1-C2-O3-C4 -179°; C2-O3-C4-C5 -179°; O3-C4-C5-C6 180°,0.0
2,C1-C2-O3-C4 -180°; C2-O3-C4-C5 -174°; O3-C4-C5-C6 66°,1.9
3,C1-C2-O3-C4 76°; C2-O3-C4-C5 179°; O3-C4-C5-C6 -179°,5.0
4,C1-C2-O3-C4 180°; C2-O3-C4-C5 -83°; O3-C4-C5-C6 -179°,5.6
5,C1-C2-O3-C4 69°; C2-O3-C4-C5 163°; O3-C4-C5-C6 -66°,6.8

16
CCOCCC#N conformer 1, 0.0 kJ/mol
C -1.312 -2.043 1.219
C -1.253 -0.721 0.497
O 0.103 -0.425 0.212
C 0.239 0.808 -0.444
C 1.723 1.007 -0.711
C 1.964 2.273 -1.399
N 2.118 3.280 -1.945
H -0.886 -2.832 0.603
H -2.345 -2.300 1.446
H -0.754 -1.992 2.152
H -1.821 -0.762 -0.439
H -1.680 0.079 1.111
H -0.143 1.624 0.179
H -0.319 0.814 -1.386
H 2.099 0.190 -1.324
H 2.269 0.999 0.230

16
CCOCCC#N conformer 2, 1.9 kJ/mol
C 2.268 -0.476 1.059
C 0.771 -0.658 1.054
O 0.219 0.224 0.094
C -1.178 0.127 0.028
C -1.653 1.004 -1.117
C -1.204 0.497 -2.414
N -0.866 0.079 -3.437
H 2.675 -0.688 0.073
H 2.527 0.545 1.329
H 2.725 -1.154 1.778
H 0.505 -1.689 0.796
H 0.346 -0.440 2.041
H -1.487 -0.911 -0.138
H -1.636 0.475 0.961
H -1.271 2.015 -0.983
H -2.741 1.050 -1.123

16
CCOCCC#N conformer 3, 5.0 kJ/mol
C 1.466 1.795 -0.421
C 1.579 0.552 0.439
O 0.321 0.072 0.889
C -0.402 -0.607 -0.106
C -1.691 -1.081 0.547
C -2.520 -1.824 -0.399
N -3.157 -2.407 -1.168
H 0.938 1.599 -1.352
H 2.460 2.161 -0.674
H 0.937 2.577 0.121
H 2.104 -0.246 -0.097
H 2.141 0.772 1.345
H -0.636 0.042 -0.954
H 0.169 -1.464 -0.482
H -1.459 -1.718 1.398
H -2.251 -0.223 0.915

16
CCOCCC#N conformer 4, 5.6 kJ/mol
C -2.324 -0.506 1.130
C -1.305 -0.055 0.114
O -0.156 0.394 0.813
C 0.876 0.834 -0.032
C 1.716 -0.343 -0.540
C 2.805 0.127 -1.392
N 3.652 0.543 -2.060
H -1.931 -1.331 1.721
H -3.232 -0.838 0.629
H -2.575 0.312 1.802
H -1.048 -0.881 -0.558
H -1.698 0.763 -0.500
H 1.507 1.499 0.555
H 0.477 1.401 -0.878
H 1.103 -1.037 -1.112
H 2.132 -0.882 0.309